Computed positions (Å), relaxed molecules. Atoms in the order of the SMILES, hydrogens last

C1: at (-2.785, -0.648, -4.890)
O2: at (-3.084, -0.261, -3.565)
C3: at (-2.147, -0.539, -2.618)
C4: at (-2.467, -0.150, -1.314)
C5: at (-1.575, -0.384, -0.285)
C6: at (-0.344, -1.009, -0.518)
C7: at (0.589, -1.268, 0.612)
C8: at (2.061, -1.053, 0.455)
C9: at (1.256, -0.101, 1.311)
C10: at (1.421, -0.149, 2.772)
C11: at (1.357, 0.876, 3.629)
C12: at (1.144, 2.321, 3.286)
N13: at (2.289, 3.187, 3.589)
C14: at (-0.043, -1.390, -1.818)
C15: at (-0.930, -1.162, -2.873)
H16: at (-1.883, -0.152, -5.253)
H17: at (-3.634, -0.338, -5.491)
H18: at (-2.659, -1.729, -4.967)
H19: at (-3.415, 0.336, -1.138)
H20: at (-1.827, -0.072, 0.721)
H21: at (0.302, -2.077, 1.274)
H22: at (2.735, -1.726, 0.966)
H23: at (2.416, -0.679, -0.494)
H24: at (1.057, 0.864, 0.866)
H25: at (1.614, -1.139, 3.177)
H26: at (1.508, 0.665, 4.683)
H27: at (0.910, 2.438, 2.229)
H28: at (0.288, 2.709, 3.838)
H29: at (3.112, 2.825, 3.124)
H30: at (2.490, 3.152, 4.580)
H31: at (0.902, -1.875, -2.023)
H32: at (-0.659, -1.473, -3.869)

Bonds of each atom but hydrogen, with their lengths:
C1: O2 1.412, H16 1.092, H17 1.085, H18 1.091
O2: C1 1.412, C3 1.361
C3: O2 1.361, C4 1.398, C15 1.391
C4: C3 1.398, C5 1.382, H19 1.080
C5: C4 1.382, C6 1.400, H20 1.083
C6: C5 1.400, C7 1.488, C14 1.388
C7: C6 1.488, C8 1.496, C9 1.515, H21 1.084
C8: C7 1.496, C9 1.512, H22 1.081, H23 1.080
C9: C7 1.515, C8 1.512, C10 1.471, H24 1.081
C10: C9 1.471, C11 1.338, H25 1.087
C11: C10 1.338, C12 1.500, H26 1.085
C12: C11 1.500, N13 1.467, H27 1.089, H28 1.090
N13: C12 1.467, H29 1.012, H30 1.012
C14: C6 1.388, C15 1.397, H31 1.082
C15: C3 1.391, C14 1.397, H32 1.078

Double bond: C10=C11
Aromatic bonds: C3:C4, C3:C15, C4:C5, C5:C6, C6:C14, C14:C15

SMILES: COc1ccc([C@H]2C[C@@H]2/C=C\CN)cc1

---

N1: at (2.858, -1.524, 3.405)
C2: at (2.022, -1.025, 2.455)
O3: at (0.810, -1.062, 2.581)
C4: at (2.730, -0.432, 1.288)
C5: at (2.143, 0.040, 0.177)
C6: at (0.713, 0.057, -0.107)
N7: at (0.322, 0.610, -1.196)
C8: at (-1.063, 0.654, -1.436)
C9: at (-2.001, 0.964, -0.453)
C10: at (-3.343, 1.006, -0.807)
N11: at (-3.802, 0.763, -2.036)
C12: at (-2.889, 0.477, -2.970)
C13: at (-1.524, 0.424, -2.730)
H14: at (3.849, -1.567, 3.272)
H15: at (2.448, -1.985, 4.196)
H16: at (3.810, -0.382, 1.352)
H17: at (2.761, 0.459, -0.606)
H18: at (0.035, -0.406, 0.606)
H19: at (-1.694, 1.189, 0.559)
H20: at (-4.089, 1.250, -0.061)
H21: at (-3.272, 0.286, -3.964)
H22: at (-0.823, 0.206, -3.522)

Bonds of each atom but hydrogen, with their lengths:
N1: C2 1.360, H14 1.001, H15 1.003
C2: N1 1.360, O3 1.219, C4 1.488
O3: C2 1.219
C4: C2 1.488, C5 1.342, H16 1.083
C5: C4 1.342, C6 1.458, H17 1.082
C6: C5 1.458, N7 1.282, H18 1.087
N7: C6 1.282, C8 1.406
C8: N7 1.406, C9 1.394, C13 1.393
C9: C8 1.394, C10 1.389, H19 1.081
C10: C9 1.389, N11 1.334, H20 1.083
N11: C10 1.334, C12 1.337
C12: N11 1.337, C13 1.387, H21 1.082
C13: C8 1.393, C12 1.387, H22 1.080

Double bonds: C2=O3, C4=C5, C6=N7
Aromatic bonds: C8:C9, C8:C13, C9:C10, C10:N11, N11:C12, C12:C13

SMILES: NC(=O)/C=C\C=N\c1ccncc1